# Electron affinities of radicals, calculated (isolated molecules, 298.15 K, from a machine-learned potential, ±0.5 kcal/mol)

radical,anion,electron affinity (kcal/mol)
COCC(=O)[C]1CO1,COCC(=O)[C-]1CO1,37.1
CO[CH]C(=O)C1CO1,CO[CH-]C(=O)C1CO1,38.0
CC(Cl)CC[O],CC(Cl)CC[O-],50.5
[O]c1ccc(Br)nn1,[O-]c1ccc(Br)nn1,78.3